## Calculated bonds broken and formed (isolated molecules, 298.15 K, bond dissociation enthalpies in kJ/mol, machine-learned potential, ±1.9 kJ/mol)

C=COC(F)(F)F + hydrogen sulfide (S) → C=C(S)OC(F)(F)F + hydrogen ([H][H]); broken C-H in C=COC(F)(F)F 469.6, S-H in hydrogen sulfide (S) 380.5; formed C-S in C=C(S)OC(F)(F)F 354.6, H-H in hydrogen ([H][H]) 435.4; ΔH 850.1 - 790.0 = 60.1 kJ/mol

C=Cc1nnsn1 + hydrogen chloride (Cl) → ClC=Cc1nnsn1 + hydrogen ([H][H]); broken C-H in C=Cc1nnsn1 471.8, Cl-H in hydrogen chloride (Cl) 431.1; formed C-Cl in ClC=Cc1nnsn1 401.5, H-H in hydrogen ([H][H]) 435.4; ΔH 902.9 - 836.9 = 66.0 kJ/mol